# Electron affinities of radicals (calculated, gas phase, 298.15 K, from a machine-learned potential, ±0.5 kcal/mol)

radical	anion	electron affinity (kcal/mol)
CC=NC[S]	CC=NC[S-]	49.1
CCNC(=O)[CH]C(=O)O	CCNC(=O)[CH-]C(=O)O	65.3
[CH2]C(=O)CC(C)(O)C#N	[CH2-]C(=O)CC(C)(O)C#N	65.5
CC(=O)[CH]C(C)(O)C#N	CC(=O)[CH-]C(C)(O)C#N	65.8
CC(=O)CC(C)([O])C#N	CC(=O)CC(C)([O-])C#N	76.7
CC[N]C(=O)CC(=O)O	CC[N-]C(=O)CC(=O)O	85.0
CCNC(=O)CC([O])=O	CCNC(=O)CC(=O)[O-]	93.9
[O]C(=O)c1ccnnn1	O=C([O-])c1ccnnn1	97.0
NC(=O)COS([O])(=O)=O	NC(=O)COS(=O)(=O)[O-]	122.9